Bond lengths and angles, computed (isolated molecules, atoms numbered as in the SMILES, hydrogens last)

C=C(C)[C@@H]1CC[C@@H](B(O)O)C1=O

{"bond": "C1=C2", "length_angstrom": 1.334}
{"bond": "C2-C3", "length_angstrom": 1.500}
{"bond": "C2-C4", "length_angstrom": 1.501}
{"bond": "C4-C5", "length_angstrom": 1.534}
{"bond": "C5-C6", "length_angstrom": 1.533}
{"bond": "C6-C7", "length_angstrom": 1.532}
{"bond": "C7-B8", "length_angstrom": 1.584}
{"bond": "B8-O9", "length_angstrom": 1.355}
{"bond": "B8-O10", "length_angstrom": 1.361}
{"bond": "C7-C11", "length_angstrom": 1.513}
{"bond": "C11=O12", "length_angstrom": 1.214}
{"bond": "C11-C4", "length_angstrom": 1.527}

{"angle": "C1-C2-C3", "value_degrees": 122.1}
{"angle": "C1-C2-C4", "value_degrees": 120.8}
{"angle": "C3-C2-C4", "value_degrees": 117.1}
{"angle": "C2-C4-C5", "value_degrees": 117.3}
{"angle": "C2-C4-C11", "value_degrees": 114.2}
{"angle": "C5-C4-C11", "value_degrees": 103.0}
{"angle": "C4-C5-C6", "value_degrees": 103.9}
{"angle": "C5-C6-C7", "value_degrees": 103.9}
{"angle": "C6-C7-B8", "value_degrees": 119.5}
{"angle": "C6-C7-C11", "value_degrees": 104.4}
{"angle": "B8-C7-C11", "value_degrees": 113.2}
{"angle": "C7-B8-O9", "value_degrees": 121.5}
{"angle": "C7-B8-O10", "value_degrees": 118.3}
{"angle": "O9-B8-O10", "value_degrees": 120.2}

COC(=O)n1cnc(N(C)[C@@]23CCCCC[C@@H]2SCCCC3)n1

{"bond": "C1-O2", "length_angstrom": 1.436}
{"bond": "O2-C3", "length_angstrom": 1.321}
{"bond": "C3=O4", "length_angstrom": 1.203}
{"bond": "C3-N5", "length_angstrom": 1.399}
{"bond": "N5:C6", "length_angstrom": 1.352}
{"bond": "C6:N7", "length_angstrom": 1.304}
{"bond": "N7:C8", "length_angstrom": 1.384}
{"bond": "C8-N9", "length_angstrom": 1.375}
{"bond": "N9-C10", "length_angstrom": 1.462}
{"bond": "N9-C11", "length_angstrom": 1.505}
{"bond": "C11-C12", "length_angstrom": 1.531}
{"bond": "C12-C13", "length_angstrom": 1.534}
{"bond": "C13-C14", "length_angstrom": 1.528}
{"bond": "C14-C15", "length_angstrom": 1.534}
{"bond": "C15-C16", "length_angstrom": 1.529}
{"bond": "C16-C17", "length_angstrom": 1.533}
{"bond": "C17-S18", "length_angstrom": 1.822}
{"bond": "S18-C19", "length_angstrom": 1.810}
{"bond": "C19-C20", "length_angstrom": 1.528}
{"bond": "C20-C21", "length_angstrom": 1.527}
{"bond": "C21-C22", "length_angstrom": 1.535}
{"bond": "C8:N23", "length_angstrom": 1.327}
{"bond": "N23:N5", "length_angstrom": 1.370}
{"bond": "C17-C11", "length_angstrom": 1.552}
{"bond": "C22-C11", "length_angstrom": 1.550}

{"angle": "C1-O2-C3", "value_degrees": 113.6}
{"angle": "O2-C3-O4", "value_degrees": 126.9}
{"angle": "O2-C3-N5", "value_degrees": 111.3}
{"angle": "O4-C3-N5", "value_degrees": 121.8}
{"angle": "C3-N5-C6", "value_degrees": 125.3}
{"angle": "C3-N5-N23", "value_degrees": 124.9}
{"angle": "C6-N5-N23", "value_degrees": 109.8}
{"angle": "N5-C6-N7", "value_degrees": 110.5}
{"angle": "C6-N7-C8", "value_degrees": 103.3}
{"angle": "N7-C8-N9", "value_degrees": 124.2}
{"angle": "N7-C8-N23", "value_degrees": 114.1}
{"angle": "N9-C8-N23", "value_degrees": 121.6}
{"angle": "C8-N9-C10", "value_degrees": 111.4}
{"angle": "C8-N9-C11", "value_degrees": 119.8}

CP(C)C[C@@H](N)c1ccco1

{"bond": "C1-P2", "length_angstrom": 1.840}
{"bond": "P2-C3", "length_angstrom": 1.835}
{"bond": "P2-C4", "length_angstrom": 1.849}
{"bond": "C4-C5", "length_angstrom": 1.527}
{"bond": "C5-N6", "length_angstrom": 1.466}
{"bond": "C5-C7", "length_angstrom": 1.494}
{"bond": "C7:C8", "length_angstrom": 1.357}
{"bond": "C8:C9", "length_angstrom": 1.434}
{"bond": "C9:C10", "length_angstrom": 1.353}
{"bond": "C10:O11", "length_angstrom": 1.362}
{"bond": "O11:C7", "length_angstrom": 1.365}

{"angle": "C1-P2-C3", "value_degrees": 98.2}
{"angle": "C1-P2-C4", "value_degrees": 97.4}
{"angle": "C3-P2-C4", "value_degrees": 101.6}
{"angle": "P2-C4-C5", "value_degrees": 113.3}
{"angle": "C4-C5-N6", "value_degrees": 109.1}
{"angle": "C4-C5-C7", "value_degrees": 111.5}
{"angle": "N6-C5-C7", "value_degrees": 113.6}
{"angle": "C5-C7-C8", "value_degrees": 133.5}
{"angle": "C5-C7-O11", "value_degrees": 116.6}
{"angle": "C8-C7-O11", "value_degrees": 109.9}
{"angle": "C7-C8-C9", "value_degrees": 106.5}
{"angle": "C8-C9-C10", "value_degrees": 106.0}
{"angle": "C9-C10-O11", "value_degrees": 110.6}
{"angle": "C10-O11-C7", "value_degrees": 107.0}